**Computed electron affinities of radicals (gas phase, 298.15 K, ±2 kJ/mol)**

radical	anion	electron affinity (kJ/mol)
N#C[CH]OCC1CC1	N#C[CH-]OCC1CC1	113
CN(C)c1ccc([O])o1	CN(C)c1ccc([O-])o1	127
O=C(O)[CH]OC(=O)CS	O=C(O)[CH-]OC(=O)CS	201
O=C(O)COC(=O)[CH]S	O=C(O)COC(=O)[CH-]S	222
[CH2]C(=O)NCOC(=N)CC(N)=O	[CH2-]C(=O)NCOC(=N)CC(N)=O	222
NCC=CC(=O)CC[O]	NCC=CC(=O)CC[O-]	227
NCC=CC(=O)[CH]CO	NCC=CC(=O)[CH-]CO	230
CC(=O)C(C[CH]C(=O)O)CCO	CC(=O)C(C[CH-]C(=O)O)CCO	237
[CH2]C(=O)C(CCO)CCC(=O)O	[CH2-]C(=O)C(CCO)CCC(=O)O	244
CC(=O)[C](CCO)CCC(=O)O	CC(=O)[C-](CCO)CCC(=O)O	250
CC(=O)NCOC(=N)[CH]C(N)=O	CC(=O)NCOC(=N)[CH-]C(N)=O	272
O=C(O)COC(=O)C[S]	O=C(O)COC(=O)C[S-]	310
CC(=O)[N]COC(=N)CC(N)=O	CC(=O)[N-]COC(=N)CC(N)=O	331
CC(=O)NCOC(=N)CC([NH])=O	CC(=O)NCOC(=N)CC([NH-])=O	336
CC(=O)C(CCO)CCC([O])=O	CC(=O)C(CCO)CCC(=O)[O-]	368
[O]C(=O)COC(=O)CS	O=C([O-])COC(=O)CS	391